# Calculated heats of reaction (gas phase, 298.15 K, ±0.03 eV)

| reaction | type | heat of reaction (eV) |
| --- | --- | --- |
| Clc1ccccc1C1C=C1 + Cl (hydrogen chloride) → C1=CC1c1ccccc1 + ClCl (chlorine) | reverse of the chlorination of the aromatic ring | 1.374 |
| O=[N+]([O-])c1ccccc1C1C=C1 + O (water) → C1=CC1c1ccccc1 + O[N+](=O)[O-] (nitric acid) | reverse of the nitration of the aromatic ring with nitric acid | 1.275 |
| c1ccc(C2CC2)cc1 (cyclopropylbenzene) → C1=CC1c1ccccc1 + [H][H] (hydrogen) | reverse of the hydrogenation of the C=C bond | 2.420 |
| BrC1CC1c1ccccc1 → C1=CC1c1ccccc1 + Br (hydrogen bromide) | reverse of the addition of hydrogen bromide to the C=C bond | 1.774 |
| ClC1CC1c1ccccc1 → C1=CC1c1ccccc1 + Cl (hydrogen chloride) | reverse of the addition of hydrogen chloride to the C=C bond | 1.699 |
| O=[N+]([O-])c1cccc(C2C=C2)c1 + O (water) → C1=CC1c1ccccc1 + O[N+](=O)[O-] (nitric acid) | reverse of the nitration of the aromatic ring with nitric acid | 1.483 |
| BrC1C(Br)C1c1ccccc1 → C1=CC1c1ccccc1 + BrBr (bromine) | reverse of the addition of bromine to the C=C bond | 2.158 |
| ClC1(c2ccccc2)C=C1 + Cl (hydrogen chloride) → C1=CC1c1ccccc1 + ClCl (chlorine) | reverse of the chlorination of a saturated carbon | 1.460 |